Calculated reaction energies (gas phase, 298.15 K, ±0.8 kcal/mol)

reaction                                                        type                                ΔH (kcal/mol)  ΔG (kcal/mol)  log10 K
NC(=O)CC=Cc1cccc(F)c1 + [H][H] -> NC(=O)CCCc1cccc(F)c1          hydrogenation of the C=C bond       -27.5          -18.4          13.5
NC(=O)CC=Cc1cccc(F)c1 + ClCl -> NC(=O)C(Cl)C=Cc1cccc(F)c1 + Cl  chlorination of a saturated carbon  -27.3          -26.4          19.3